## Conformers (calculated, isolated molecules, atoms numbered as in the SMILES, hydrogens last, from a machine-learned potential, ±0.1 kcal/mol)

### C(=C\c1ccccn1)/c1ccccc1

conformer: shape, ΔE (kcal/mol)
1: C1-C2-C3-C4 180°; C2-C1-C9-C10 -175°, 0.00
2: C1-C2-C3-C4 4°; C2-C1-C9-C10 -169°, 0.93

### C(=C/c1ccccn1)/c1ccoc1

1: C1-C2-C3-C4 40°; C2-C1-C9-C10 24°, 0.00
2: C1-C2-C3-C4 -41°; C2-C1-C9-C10 -28°, 0.02
3: C1-C2-C3-C4 -179°; C2-C1-C9-C10 -1°, 0.23
4: C1-C2-C3-C4 39°; C2-C1-C9-C10 -145°, 0.83
5: C1-C2-C3-C4 -99°; C2-C1-C9-C10 0°, 1.77

### C(=C\c1ccccn1)/c1ccoc1

1: C1-C2-C3-C4 180°; C2-C1-C9-C10 0°, 0.00
2: C1-C2-C3-C4 0°; C2-C1-C9-C10 1°, 1.02
3: C1-C2-C3-C4 180°; C2-C1-C9-C10 180°, 1.73
4: C1-C2-C3-C4 0°; C2-C1-C9-C10 180°, 2.72

### C(=C\c1cccnn1)/c1cccnc1

1: C1-C2-C3-C4 -180°; C2-C1-C9-C10 -1°, 0.00
2: C1-C2-C3-C4 -5°; C2-C1-C9-C10 -4°, 0.03

### C(=C\c1ccco1)/N=N/[C@@H]1Cc2[nH]ccc2N1

1: C1-C2-C3-C4 179°; C2-C1-N8-N9 179°; N8-N9-C10-C11 129°, 0.00
2: C1-C2-C3-C4 -179°; C2-C1-N8-N9 -179°; N8-N9-C10-C11 133°, 0.02
3: C1-C2-C3-C4 -179°; C2-C1-N8-N9 -178°; N8-N9-C10-C11 -102°, 0.79
4: C1-C2-C3-C4 179°; C2-C1-N8-N9 179°; N8-N9-C10-C11 -168°, 1.98
5: C1-C2-C3-C4 -4°; C2-C1-N8-N9 179°; N8-N9-C10-C11 -120°, 2.00

### C(=C/c1ccn[nH]1)/c1cnsn1

1: C1-C2-C3-C4 180°; C2-C1-C8-C9 180°; hydrogen bond N7-H···N12 1.93 Å, 0.00
2: C1-C2-C3-C4 0°; C2-C1-C8-C9 177°, 5.09
3: C1-C2-C3-C4 -141°; C2-C1-C8-C9 30°, 5.22